**Conformers, computed (isolated molecules, atoms numbered as in the SMILES, hydrogens last, machine-learned potential, ±0.1 kcal/mol)**

c1cc(CO[C@@H]2CC[C@@H]3SCCC[C@@H]32)co1:

conformer  shape                                                                                         ΔE (kcal/mol)
1          C2-C3-C4-O5 61°; C3-C4-O5-C6 68°; C4-O5-C6-C7 -91°; C8 on C9 axial; C6 on C14 equatorial      0.00
2          C2-C3-C4-O5 61°; C3-C4-O5-C6 -175°; C4-O5-C6-C7 -69°; C8 on C9 axial; C6 on C14 equatorial    0.14
3          C2-C3-C4-O5 -175°; C3-C4-O5-C6 -172°; C4-O5-C6-C7 -67°; C8 on C9 axial; C6 on C14 equatorial  0.33
4          C2-C3-C4-O5 -53°; C3-C4-O5-C6 171°; C4-O5-C6-C7 -71°; C8 on C9 equatorial; C6 on C14 axial    0.80

c1cc(CO[C@@H]2CC[C@@H]3SCCC[C@H]32)co1:

conformer  shape                                                                                              ΔE (kcal/mol)
1          C2-C3-C4-O5 -52°; C3-C4-O5-C6 -68°; C4-O5-C6-C7 -77°; C8 on C9 equatorial; C6 on C14 equatorial    0.00
2          C2-C3-C4-O5 -50°; C3-C4-O5-C6 -69°; C4-O5-C6-C7 -76°; C8 on C9 equatorial; C6 on C14 equatorial    0.03
3          C2-C3-C4-O5 63°; C3-C4-O5-C6 67°; C4-O5-C6-C7 -92°; C8 on C9 equatorial; C6 on C14 equatorial      0.54
4          C2-C3-C4-O5 -180°; C3-C4-O5-C6 -176°; C4-O5-C6-C7 -71°; C8 on C9 equatorial; C6 on C14 equatorial  0.91

c1cc(CO[C@@H]2CC[C@H]3SCCC[C@H]23)co1:

conformer  shape                                                                                              ΔE (kcal/mol)
1          C2-C3-C4-O5 -54°; C3-C4-O5-C6 -70°; C4-O5-C6-C7 -82°; C8 on C9 equatorial; C6 on C14 equatorial    0.00
2          C2-C3-C4-O5 59°; C3-C4-O5-C6 -178°; C4-O5-C6-C7 -81°; C8 on C9 equatorial; C6 on C14 equatorial    0.75
3          C2-C3-C4-O5 -179°; C3-C4-O5-C6 -178°; C4-O5-C6-C7 -79°; C8 on C9 equatorial; C6 on C14 equatorial  0.88
4          C2-C3-C4-O5 160°; C3-C4-O5-C6 -78°; C4-O5-C6-C7 -81°; C8 on C9 equatorial; C6 on C14 equatorial    0.93
5          C2-C3-C4-O5 -57°; C3-C4-O5-C6 -176°; C4-O5-C6-C7 -147°; C8 on C9 equatorial; C6 on C14 equatorial  1.79

c1cc(CO[C@@H]2CCC[C@@H]3CCO[C@@H]32)c2conc2n1:

conformer  shape                                                                                                                  ΔE (kcal/mol)
1          C2-C3-C4-O5 -136°; C3-C4-O5-C6 -167°; C4-O5-C6-C7 -162°; O5 on C6 equatorial; C11 on C10 equatorial; O13 on C14 axial  0.00
2          C2-C3-C4-O5 140°; C3-C4-O5-C6 -78°; C4-O5-C6-C7 -147°; O5 on C6 equatorial; C11 on C10 equatorial; O13 on C14 axial    0.33
3          C2-C3-C4-O5 -140°; C3-C4-O5-C6 63°; C4-O5-C6-C7 179°; O5 on C6 equatorial; C11 on C10 equatorial; O13 on C14 axial     0.75
4          C2-C3-C4-O5 140°; C3-C4-O5-C6 -69°; C4-O5-C6-C7 -80°; O5 on C6 equatorial; C11 on C10 equatorial; O13 on C14 axial     1.33